Computed reaction enthalpies from bond strengths (isolated molecules, 298.15 K, bond dissociation enthalpies in kcal/mol, from a machine-learned potential, ±0.5 kcal/mol):

C(=CC1CO1)C1CC1 + Br → BrC=CC1CC1 + C1CO1
Broken: C-C in C(=CC1CO1)C1CC1 107.5, Br-H in Br 87.2
Formed: C-Br in BrC=CC1CC1 81.4, C-H in C1CO1 103.9
ΔH = 194.7 - 185.3 = 9.4 kcal/mol

C=CC1CC1C(C)=O + ClCl → C=CC1CC1(Cl)C(C)=O + Cl
Broken: C-H in C=CC1CC1C(C)=O 104.8, Cl-Cl in ClCl 57.8
Formed: C-Cl in C=CC1CC1(Cl)C(C)=O 87.1, H-Cl in Cl 103.0
ΔH = 162.6 - 190.1 = -27.5 kcal/mol